Effects of one substituent (computed, gas phase, 298.15 K, ±2 kJ/mol)

**Bond dissociation enthalpy**

substituent,molecule,product,bond dissociation enthalpy (kJ/mol)
vinyl,C=CCC(N)COC,[CH2]C=C + COC[CH]N,286
phenyl,COCC(N)Cc1ccccc1,COC[CH]N + [CH2]c1ccccc1,301
ethynyl,C#CCC(N)COC,C#C[CH2] + COC[CH]N,305
dimethylamino,COCC(N)CN(C)C,COC[CH]N + [CH2]N(C)C,313
methylthio,COCC(N)CSC,COC[CH]N + [CH2]SC,317
amino,COCC(N)CN,COC[CH]N + [CH2]N,320
formyl,COCC(N)CC=O,COC[CH]N + [CH2]C=O,321
mercapto,COCC(N)CS,COC[CH]N + [CH2]S,324
cyano,COCC(N)CC#N,COC[CH]N + [CH2]C#N,324
acetyl,COCC(N)CC(C)=O,COC[CH]N + [CH2]C(C)=O,327
acetamido,COCC(N)CNC(C)=O,COC[CH]N + [CH2]NC(C)=O,329
cyclopropyl,COCC(N)CC1CC1,COC[CH]N + [CH2]C1CC1,336
methoxy,COCC(N)COC,[CH2]OC + COC[CH]N,336
methoxycarbonyl,COCC(N)CC(=O)OC,COC[CH]N + [CH2]C(=O)OC,338
tert-butyl,COCC(N)CC(C)(C)C,COC[CH]N + [CH2]C(C)(C)C,339
carboxy,COCC(N)CC(=O)O,COC[CH]N + [CH2]C(=O)O,340
ethyl,CCCC(N)COC,[CH2]CC + COC[CH]N,344
hydroxy,COCC(N)CO,COC[CH]N + [CH2]O,344
carbamoyl,COCC(N)CC(N)=O,COC[CH]N + [CH2]C(N)=O,344
methyl,CCC(N)COC,[CH2]C + COC[CH]N,344
chloro,COCC(N)CCl,COC[CH]N + [CH2]Cl,345
isopropyl,COCC(N)CC(C)C,COC[CH]N + [CH2]C(C)C,346
acetoxy,COCC(N)COC(C)=O,COC[CH]N + [CH2]OC(C)=O,347
aminomethyl,COCC(N)CCN,COC[CH]N + [CH2]CN,349
benzyl,COCC(N)CCc1ccccc1,COC[CH]N + [CH2]Cc1ccccc1,349
H,COCC(C)N,COC[CH]N + [CH3],350
bromo,COCC(N)CBr,COC[CH]N + [CH2]Br,351
nitro,COCC(N)C[N+](=O)[O-],COC[CH]N + [CH2][N+](=O)[O-],353
hydroxymethyl,COCC(N)CCO,COC[CH]N + [CH2]CO,357
fluoro,COCC(N)CF,COC[CH]N + [CH2]F,357
trifluoromethyl,COCC(N)CC(F)(F)F,COC[CH]N + [CH2]C(F)(F)F,360
methylsulfonyl,COCC(N)CS(C)(=O)=O,COC[CH]N + [CH2]S(C)(=O)=O,361

substituent,molecule,product,bond dissociation enthalpy (kJ/mol)
vinyl,C=CCCCC1CC1,C=C[CH]CCC1CC1 + [H],357
4-chlorophenyl,Clc1ccc(CCCC2CC2)cc1,Clc1ccc([CH]CCC2CC2)cc1 + [H],365
phenyl,c1ccc(CCCC2CC2)cc1,[CH](CCC1CC1)c1ccccc1 + [H],367
4-fluorophenyl,Fc1ccc(CCCC2CC2)cc1,Fc1ccc([CH]CCC2CC2)cc1 + [H],369
ethynyl,C#CCCCC1CC1,C#C[CH]CCC1CC1 + [H],374
formyl,O=CCCCC1CC1,O=C[CH]CCC1CC1 + [H],379
acetyl,CC(=O)CCCC1CC1,CC(=O)[CH]CCC1CC1 + [H],384
amino,NCCCC1CC1,N[CH]CCC1CC1 + [H],385
dimethylamino,CN(C)CCCC1CC1,CN(C)[CH]CCC1CC1 + [H],387
methylthio,CSCCCC1CC1,CS[CH]CCC1CC1 + [H],388
cyano,N#CCCCC1CC1,N#C[CH]CCC1CC1 + [H],391
acetamido,CC(=O)NCCCC1CC1,CC(=O)N[CH]CCC1CC1 + [H],392
methoxycarbonyl,COC(=O)CCCC1CC1,COC(=O)[CH]CCC1CC1 + [H],392
carboxy,O=C(O)CCCC1CC1,O=C(O)[CH]CCC1CC1 + [H],392
mercapto,SCCCC1CC1,S[CH]CCC1CC1 + [H],393
carbamoyl,NC(=O)CCCC1CC1,NC(=O)[CH]CCC1CC1 + [H],394
hydroxy,OCCCC1CC1,O[CH]CCC1CC1 + [H],396
methoxy,COCCCC1CC1,CO[CH]CCC1CC1 + [H],399
nitro,O=[N+]([O-])CCCC1CC1,O=[N+]([O-])[CH]CCC1CC1 + [H],403
cyclopropyl,C(CC1CC1)CC1CC1,[CH](CCC1CC1)C1CC1 + [H],406
chloro,ClCCCC1CC1,Cl[CH]CCC1CC1 + [H],409
chloromethyl,ClCCCCC1CC1,ClC[CH]CCC1CC1 + [H],410
methylsulfinyl,CS(=O)CCCC1CC1,CS(=O)[CH]CCC1CC1 + [H],410
acetoxy,CC(=O)OCCCC1CC1,CC(=O)O[CH]CCC1CC1 + [H],410
methyl,CCCCC1CC1,C[CH]CCC1CC1 + [H],413
ethyl,CCCCCC1CC1,CC[CH]CCC1CC1 + [H],414
bromo,BrCCCC1CC1,Br[CH]CCC1CC1 + [H],414
isopropyl,CC(C)CCCC1CC1,CC(C)[CH]CCC1CC1 + [H],414
allyl,C=CCCCCC1CC1,C=CC[CH]CCC1CC1 + [H],415
aminomethyl,NCCCCC1CC1,NC[CH]CCC1CC1 + [H],415
hydroxymethyl,OCCCCC1CC1,OC[CH]CCC1CC1 + [H],415
benzyl,c1ccc(CCCCC2CC2)cc1,[CH](CCC1CC1)Cc1ccccc1 + [H],415
tert-butyl,CC(C)(C)CCCC1CC1,CC(C)(C)[CH]CCC1CC1 + [H],416
fluoro,FCCCC1CC1,F[CH]CCC1CC1 + [H],417
methylsulfonyl,CS(=O)(=O)CCCC1CC1,CS(=O)(=O)[CH]CCC1CC1 + [H],417
fluoromethyl,FCCCCC1CC1,FC[CH]CCC1CC1 + [H],417
cyanomethyl,N#CCCCCC1CC1,N#CC[CH]CCC1CC1 + [H],418
carboxymethyl,O=C(O)CCCCC1CC1,O=C(O)C[CH]CCC1CC1 + [H],418
H,CCCC1CC1,[CH2]CCC1CC1 + [H],424
trifluoromethyl,FC(F)(F)CCCC1CC1,FC(F)(F)[CH]CCC1CC1 + [H],427

**Proton affinity**

substituent,molecule,product,proton affinity (kJ/mol)
nitro,N#Cc1nc([N+](=O)[O-])c[nH]1,N#Cc1[nH]cc([N+](=O)[O-])[nH+]1,817
cyano,N#Cc1c[nH]c(C#N)n1,N#Cc1c[nH]c(C#N)[nH+]1,821
trifluoromethyl,N#Cc1nc(C(F)(F)F)c[nH]1,N#Cc1[nH]cc(C(F)(F)F)[nH+]1,835
fluoro,N#Cc1nc(F)c[nH]1,N#Cc1[nH]cc(F)[nH+]1,838
methylsulfonyl,CS(=O)(=O)c1c[nH]c(C#N)n1,CS(=O)(=O)c1c[nH]c(C#N)[nH+]1,847
chloro,N#Cc1nc(Cl)c[nH]1,N#Cc1[nH]cc(Cl)[nH+]1,856
formyl,N#Cc1nc(C=O)c[nH]1,N#Cc1[nH]cc(C=O)[nH+]1,856
bromo,N#Cc1nc(Br)c[nH]1,N#Cc1[nH]cc(Br)[nH+]1,862
carbamoyl,N#Cc1nc(C(N)=O)c[nH]1,N#Cc1[nH]cc(C(N)=O)[nH+]1,864
carboxy,N#Cc1nc(C(=O)O)c[nH]1,N#Cc1[nH]cc(C(=O)O)[nH+]1,866
hydroxy,N#Cc1nc(O)c[nH]1,N#Cc1[nH]cc(O)[nH+]1,866
acetyl,CC(=O)c1c[nH]c(C#N)n1,CC(=O)c1c[nH]c(C#N)[nH+]1,872
mercapto,N#Cc1nc(S)c[nH]1,N#Cc1[nH]cc(S)[nH+]1,876
ethynyl,C#Cc1c[nH]c(C#N)n1,C#Cc1c[nH]c(C#N)[nH+]1,878
H,N#Cc1ncc[nH]1,N#Cc1[nH]cc[nH+]1,879
methoxycarbonyl,COC(=O)c1c[nH]c(C#N)n1,COC(=O)c1c[nH]c(C#N)[nH+]1,883
acetoxy,CC(=O)Oc1c[nH]c(C#N)n1,CC(=O)Oc1c[nH]c(C#N)[nH+]1,885
methoxy,COc1c[nH]c(C#N)n1,COc1c[nH]c(C#N)[nH+]1,888
vinyl,C=Cc1c[nH]c(C#N)n1,C=Cc1c[nH]c(C#N)[nH+]1,890
methylthio,CSc1c[nH]c(C#N)n1,CSc1c[nH]c(C#N)[nH+]1,890
amino,N#Cc1nc(N)c[nH]1,N#Cc1[nH]cc(N)[nH+]1,893
methyl,Cc1c[nH]c(C#N)n1,Cc1c[nH]c(C#N)[nH+]1,897
acetamido,CC(=O)Nc1c[nH]c(C#N)n1,CC(=O)Nc1c[nH]c(C#N)[nH+]1,898
phenyl,N#Cc1nc(-c2ccccc2)c[nH]1,N#Cc1[nH]cc(-c2ccccc2)[nH+]1,899
ethyl,CCc1c[nH]c(C#N)n1,CCc1c[nH]c(C#N)[nH+]1,901
hydroxymethyl,N#Cc1nc(CO)c[nH]1,N#Cc1[nH]cc(CO)[nH+]1,902
isopropyl,CC(C)c1c[nH]c(C#N)n1,CC(C)c1c[nH]c(C#N)[nH+]1,904
cyclopropyl,N#Cc1nc(C2CC2)c[nH]1,N#Cc1[nH]cc(C2CC2)[nH+]1,907
tert-butyl,CC(C)(C)c1c[nH]c(C#N)n1,CC(C)(C)c1c[nH]c(C#N)[nH+]1,907
dimethylamino,CN(C)c1c[nH]c(C#N)n1,CN(C)c1c[nH]c(C#N)[nH+]1,910
benzyl,N#Cc1nc(Cc2ccccc2)c[nH]1,N#Cc1[nH]cc(Cc2ccccc2)[nH+]1,917
aminomethyl,N#Cc1nc(CN)c[nH]1,N#Cc1[nH]cc(CN)[nH+]1,919